Calculated effects of one substituent (gas phase, 298.15 K, machine-learned potential, ±2 kJ/mol):

**Bond dissociation enthalpy**

substituent: molecule; product; bond dissociation enthalpy (kJ/mol)
- diazomethyl: [N-]=[N+]=CCCCCBr; [CH2]CCC=[N+]=[N-] + [CH2]Br; 375.7
- benzyl: BrCCCCCc1ccccc1; [CH2]Br + [CH2]CCCc1ccccc1; 376.0
- isopropyl: CC(C)CCCCBr; [CH2]CCC(C)C + [CH2]Br; 376.3
- amino: NCCCCBr; [CH2]CCN + [CH2]Br; 377.9
- cyano: N#CCCCCBr; [CH2]CCC#N + [CH2]Br; 378.1
- ethynyl: C#CCCCCBr; C#CCC[CH2] + [CH2]Br; 378.3
- methylsulfonyl: CS(=O)(=O)CCCCBr; [CH2]CCS(C)(=O)=O + [CH2]Br; 381.1
- sulfooxy: O=S(=O)(O)OCCCCBr; [CH2]CCOS(=O)(=O)O + [CH2]Br; 383.7

**Deprotonation enthalpy**

substituent: molecule; product; deprotonation enthalpy (kJ/mol)
- nitro: O=[N+]([O-])C1CCN(O)CC1; O=[N+]([O-])[C-]1CCN(O)CC1; 1478.1
- formyl: O=CC1CCN(O)CC1; O=C[C-]1CCN(O)CC1; 1505.2
- acetyl: CC(=O)C1CCN(O)CC1; CC(=O)[C-]1CCN(O)CC1; 1524.2
- carboxy: O=C(O)C1CCN(O)CC1; O=C(O)[C-]1CCN(O)CC1; 1526.4
- methylsulfonyl: CS(=O)(=O)C1CCN(O)CC1; CS(=O)(=O)[C-]1CCN(O)CC1; 1529.4
- methoxycarbonyl: COC(=O)C1CCN(O)CC1; COC(=O)[C-]1CCN(O)CC1; 1539.1
- cyano: N#CC1CCN(O)CC1; N#C[C-]1CCN(O)CC1; 1553.0
- carbamoyl: NC(=O)C1CCN(O)CC1; NC(=O)[C-]1CCN(O)CC1; 1554.0

**Proton affinity**

substituent: molecule; product; proton affinity (kJ/mol)
- hydroxy: O=CN(CO)CF; OCN(C=[OH+])CF; 834.4
- H: CN(C=O)CF; CN(C=[OH+])CF; 846.0
- vinyl: C=CCN(C=O)CF; C=CCN(C=[OH+])CF; 851.9
- phenyl: O=CN(CF)Cc1ccccc1; [OH+]=CN(CF)Cc1ccccc1; 859.5
- 4-methylphenyl: Cc1ccc(CN(C=O)CF)cc1; Cc1ccc(CN(C=[OH+])CF)cc1; 871.0
- trimethylsilyl: C[Si](C)(C)CN(C=O)CF; C[Si](C)(C)CN(C=[OH+])CF; 873.4